**Calculated reaction energies (gas phase, 298.15 K, from a machine-learned potential, ±3 kJ/mol)**

reaction: reaction enthalpy (kJ/mol)
- O=Cc1ccnnc1 + water, O -> OC(O)c1ccnnc1: -25.9
- O=Cc1ccnnc1 + hydrogen cyanide, C#N -> N#CC(O)c1ccnnc1: -42.2
- O=Cc1ccnnc1 + hydrogen peroxide, OO -> O=C(O)c1ccnnc1 + water, O: -366.7
- O=Cc1ccnnc1 + methanol, CO -> COC(O)c1ccnnc1: -46.6
- O=Cc1ccsn1 + hydroxylamine, NO -> ON=Cc1ccsn1 + water, O: -58.7
- O=Cc1ccsn1 + water, O -> OC(O)c1ccsn1: -21.6
- O=Cc1ccsn1 + nitric acid, O[N+](=O)[O-] -> O=Cc1cc([N+](=O)[O-])sn1 + water, O: -90.0